**Reaction energies (computed, gas phase, 298.15 K, from a machine-learned potential, ±3 kJ/mol)**

| reaction | type | ΔH (kJ/mol) |
| --- | --- | --- |
| CC (ethane) + CCc1cn[nH]n1 = CC(C)c1cn[nH]n1 + C (methane) | reverse of the exchange of groups with methane | -17 |
| CC(C)(Cl)c1cn[nH]n1 + Cl (hydrogen chloride) = CC(C)c1cn[nH]n1 + ClCl (chlorine) | reverse of the chlorination of a saturated carbon | 131 |
| CC(CCl)c1cn[nH]n1 + Cl (hydrogen chloride) = CC(C)c1cn[nH]n1 + ClCl (chlorine) | reverse of the chlorination of a saturated carbon | 120 |
| CC(C)c1n[nH]nc1[N+](=O)[O-] + O (water) = CC(C)c1cn[nH]n1 + O[N+](=O)[O-] (nitric acid) | reverse of the nitration of the aromatic ring with nitric acid | 103 |